Bonds broken and formed (calculated, gas phase, 298.15 K, bond dissociation enthalpies in kJ/mol, ±3 kJ/mol)

CCCOC(=O)C(N)Cc1ccccc1 + methane (C) -> CCCOC(C)=O + NCCc1ccccc1
Broken: C-C in CCCOC(=O)C(N)Cc1ccccc1 364.4, C-H in methane (C) 438.0
Formed: C-C in CCCOC(C)=O 393.0, C-H in NCCc1ccccc1 385.1
ΔH = 802.4 - 778.1 = 24.3 kJ/mol